# Computed electron affinities of radicals (gas phase, 298.15 K, ±2 kJ/mol)

radical	anion	electron affinity (kJ/mol)
N#C[C]1CCC1Cc1ccccc1	N#C[C-]1CCC1Cc1ccccc1	140.3
[CH2]C(=O)OOC[Si](C)(C)C	[CH2-]C(=O)OOC[Si](C)(C)C	197.1